A relaxed molecule: calculated positions (Å); atoms in the order of the SMILES, hydrogens last

21
C10H7NO3
O -0.84 -4.33 -1.33
C -0.42 -3.47 -2.05
O -0.12 -3.65 -3.35
C -0.16 -2.10 -1.60
C -0.34 -1.54 -0.38
C 0.09 -0.20 -0.56
C 0.13 0.90 0.42
C 0.59 2.16 0.05
C 0.63 3.19 0.98
C 0.22 2.96 2.29
C -0.24 1.71 2.67
C -0.28 0.68 1.73
N 0.49 0.00 -1.80
O 0.34 -1.20 -2.47
H -0.32 -4.58 -3.55
H -0.73 -2.03 0.49
H 0.90 2.33 -0.97
H 0.99 4.17 0.69
H 0.26 3.76 3.02
H -0.56 1.52 3.68
H -0.64 -0.30 2.04

SMILES: O=C(O)c1cc(-c2ccccc2)no1